Calculated tautomers (isolated molecules, 298.15 K, machine-learned potential, ±0.4 kcal/mol)

| tautomer A | tautomer B | ΔH (A to B) (kcal/mol) | ΔG (A to B) (kcal/mol) |
| --- | --- | --- | --- |
| NC(=O)N1CCCCC1 | N=C(O)N1CCCCC1 | 15.0 | 15.1 |